Calculated bond lengths and angles (isolated molecules, atoms numbered as in the SMILES, hydrogens last)

**CN(c1cnns1)[C@@]1(OC[C@@H]2CN2)C[C@H]([N+](=O)[O-])[C@@H](Cl)N1**

bond,length (Å)
C1-N2,1.457
N2-C3,1.381
C3:C4,1.382
C4:N5,1.359
N5:N6,1.282
N6:S7,1.698
N2-C8,1.461
C8-O9,1.407
O9-C10,1.426
C10-C11,1.497
C11-C12,1.478
C12-N13,1.472
C8-C14,1.555
C14-C15,1.526
C15-N16,1.519
N16=O17,1.219
N16-O18,1.220
C15-C19,1.518
C19-Cl20,1.843
C19-N21,1.403
S7:C3,1.712
N21-C8,1.441
N13-C11,1.469
C1-H22,1.094
C1-H23,1.086
C1-H24,1.086
C4-H25,1.076
C10-H26,1.089
C10-H27,1.091
C11-H28,1.082
C12-H29,1.081
C12-H30,1.080
N13-H31,1.013
C14-H32,1.088
C14-H33,1.086
C15-H34,1.085
C19-H35,1.081
N21-H36,1.006

angle,value (degrees)
C1-N2-C3,116.5
C1-N2-C8,116.9
C3-N2-C8,116.2
N2-C3-C4,129.9
N2-C3-S7,123.6
C4-C3-S7,106.5
C3-C4-N5,114.4
C4-N5-N6,115.1
N5-N6-S7,110.7
N6-S7-C3,93.2
N2-C8-O9,105.2
N2-C8-C14,110.4
N2-C8-N21,113.0
O9-C8-C14,116.5

**CN(c1cnns1)[C@@]1(OC[C@@H]2CN2)C[C@H]([N+](=O)[O-])[C@H](Cl)N1**

bond,length (Å)
C1-N2,1.453
N2-C3,1.372
C3:C4,1.384
C4:N5,1.361
N5:N6,1.282
N6:S7,1.694
N2-C8,1.460
C8-O9,1.414
O9-C10,1.427
C10-C11,1.499
C11-C12,1.478
C12-N13,1.471
C8-C14,1.540
C14-C15,1.515
C15-N16,1.492
N16=O17,1.220
N16-O18,1.218
C15-C19,1.521
C19-Cl20,1.837
C19-N21,1.412
S7:C3,1.718
N21-C8,1.444
N13-C11,1.470
C1-H22,1.094
C1-H23,1.089
C1-H24,1.085
C4-H25,1.076
C10-H26,1.094
C10-H27,1.090
C11-H28,1.082
C12-H29,1.080
C12-H30,1.080
N13-H31,1.013
C14-H32,1.086
C14-H33,1.084
C15-H34,1.090
C19-H35,1.083
N21-H36,1.024

angle,value (degrees)
C1-N2-C3,116.2
C1-N2-C8,115.7
C3-N2-C8,125.2
N2-C3-C4,125.1
N2-C3-S7,128.5
C4-C3-S7,106.2
C3-C4-N5,114.9
C4-N5-N6,114.3
N5-N6-S7,111.6
N6-S7-C3,92.9
N2-C8-O9,109.7
N2-C8-C14,111.7
N2-C8-N21,109.4
O9-C8-C14,106.4

**CN(c1cnns1)[C@@]1(OC[C@H]2CN2)C[C@@H]([N+](=O)[O-])[C@@H](Cl)N1**

bond,length (Å)
C1-N2,1.458
N2-C3,1.383
C3:C4,1.385
C4:N5,1.358
N5:N6,1.284
N6:S7,1.693
N2-C8,1.472
C8-O9,1.413
O9-C10,1.424
C10-C11,1.500
C11-C12,1.478
C12-N13,1.473
C8-C14,1.537
C14-C15,1.513
C15-N16,1.493
N16=O17,1.221
N16-O18,1.217
C15-C19,1.527
C19-Cl20,1.851
C19-N21,1.395
S7:C3,1.715
N21-C8,1.429
N13-C11,1.474
C1-H22,1.083
C1-H23,1.095
C1-H24,1.090
C4-H25,1.073
C10-H26,1.093
C10-H27,1.088
C11-H28,1.082
C12-H29,1.081
C12-H30,1.080
N13-H31,1.013
C14-H32,1.089
C14-H33,1.084
C15-H34,1.088
C19-H35,1.083
N21-H36,1.011

angle,value (degrees)
C1-N2-C3,114.7
C1-N2-C8,117.4
C3-N2-C8,117.0
N2-C3-C4,131.6
N2-C3-S7,122.2
C4-C3-S7,106.3
C3-C4-N5,114.4
C4-N5-N6,115.3
N5-N6-S7,110.7
N6-S7-C3,93.4
N2-C8-O9,108.1
N2-C8-C14,113.9
N2-C8-N21,111.9
O9-C8-C14,107.2

**N[C@@H]1C=C1C1CCC1**

bond,length (Å)
N1-C2,1.449
C2-C3,1.500
C3=C4,1.306
C4-C5,1.469
C5-C6,1.545
C6-C7,1.544
C7-C8,1.544
C4-C2,1.487
C8-C5,1.553
N1-H9,1.012
N1-H10,1.012
C2-H11,1.086
C3-H12,1.076
C5-H13,1.091
C6-H14,1.087
C6-H15,1.090
C7-H16,1.089
C7-H17,1.087
C8-H18,1.089
C8-H19,1.087

angle,value (degrees)
N1-C2-C3,123.3
N1-C2-C4,119.7
C3-C2-C4,51.8
C2-C3-C4,63.6
C3-C4-C5,150.1
C3-C4-C2,64.6
C5-C4-C2,145.3
C4-C5-C6,119.2
C4-C5-C8,118.1
C6-C5-C8,88.1
C5-C6-C7,88.2
C6-C7-C8,88.5
C7-C8-C5,87.9